Computed geometry (isolated molecules, Å, at the energy minimum)

23
C9H11NO2
H -2.6542 -1.5553 0.5300
H -0.9674 -2.7153 1.3537
H 1.0251 0.4065 -2.6754
H -1.7925 1.2723 2.4043
N 2.4356 -0.5301 -1.4757
H 1.2428 2.7818 -0.2060
H -2.7678 -0.7275 2.0839
C 0.5847 0.7869 -0.6076
H -0.2897 3.1039 1.7092
H 2.9447 -0.3792 -0.6142
C 1.5590 0.6098 -1.7447
C -1.1319 -0.0856 0.8926
H 0.0842 -1.4261 -2.0263
C -0.2849 2.1662 1.1716
C -0.2612 -1.5141 -0.9894
H 3.1187 -0.6387 -2.2136
O -1.4103 -2.2131 2.0478
C -1.1278 1.1359 1.5619
H 2.0912 1.5549 -1.8869
C 0.5731 1.9866 0.0937
C -0.2677 -0.2572 -0.2042
C -2.0732 -1.1666 1.3701
O -0.6304 -2.5957 -0.5748
SMILES: NCc1cccc(CO)c1C=O

12
C5H6O
O 1.1168 2.0191 -2.1193
H 1.1891 -0.1380 1.4706
H -0.8731 -1.4899 1.1579
H -0.7804 -0.7570 -1.8210
H 1.2692 1.5994 1.1715
C 0.2741 0.4686 -0.3702
H -1.6793 -2.3635 -0.2558
C -1.0646 -1.5497 0.0962
C -0.5631 -0.6560 -0.7649
C 0.6440 0.7158 1.0681
H -0.2535 0.8596 1.6699
C 0.7207 1.2915 -1.3029
SMILES: C=CC(C)=C=O